Computed vibrations (isolated molecules, harmonic):

C[Si](C)(C)C(=O)CC(=O)C=O, C7H12O3Si

Harmonic vibrations (cm^-1): 12, 17, 72, 90, 111, 128, 130, 143, 150, 162, 182, 204, 204, 255, 288, 386, 445, 478, 499, 574, 633, 683, 707, 710, 741, 763, 776, 829, 866, 868, 874, 916, 991, 1041, 1143, 1262, 1292, 1294, 1300, 1312, 1362, 1435, 1455, 1456, 1458, 1466, 1470, 1475, 1688, 1765, 1778, 2992, 3029, 3031, 3036, 3052, 3111, 3112, 3113, 3115, 3120, 3121, 3127
Zero-point energy: 4.792 eV
Entropy at 298.15 K (vibrations below 60 cm^-1 counted as 60): 513.8 J/(mol K)
Rotational constants (GHz): 1.576, 0.554, 0.520

C[Si](C)(C)C(=O)CC(=O)Cl, C6H11ClO2Si

Harmonic vibrations (cm^-1): 27, 42, 66, 109, 130, 143, 147, 163, 167, 190, 202, 212, 249, 350, 382, 456, 484, 522, 602, 656, 687, 705, 713, 758, 770, 803, 868, 872, 876, 905, 1000, 1099, 1203, 1288, 1290, 1296, 1307, 1430, 1456, 1462, 1463, 1468, 1473, 1481, 1698, 1831, 3029, 3032, 3035, 3046, 3106, 3108, 3114, 3117, 3123, 3126, 3133
Zero-point energy: 4.307 eV
Entropy at 298.15 K (vibrations below 60 cm^-1 counted as 60): 494.2 J/(mol K)
Rotational constants (GHz): 1.682, 0.531, 0.492

C[Si](C)(C)C(=O)CC(=O)[N+](=O)[O-], C6H11NO4Si

Harmonic vibrations (cm^-1): 29, 36, 54, 68, 115, 132, 141, 151, 167, 182, 186, 201, 210, 276, 305, 377, 388, 415, 488, 504, 613, 641, 655, 687, 706, 715, 760, 774, 812, 841, 866, 874, 875, 927, 1043, 1074, 1206, 1276, 1290, 1290, 1297, 1360, 1451, 1456, 1462, 1462, 1468, 1472, 1480, 1626, 1699, 1904, 3028, 3031, 3034, 3081, 3108, 3114, 3118, 3119, 3122, 3129, 3147
Zero-point energy: 4.619 eV
Entropy at 298.15 K (vibrations below 60 cm^-1 counted as 60): 520.6 J/(mol K)
Rotational constants (GHz): 1.421, 0.510, 0.464

C[Si](C)(C)C(=O)CC(=O)[SiH3], C6H14O2Si2

Harmonic vibrations (cm^-1): 16, 20, 57, 87, 124, 128, 129, 156, 164, 182, 204, 206, 215, 254, 301, 369, 393, 428, 473, 604, 626, 641, 656, 683, 706, 712, 757, 773, 807, 863, 872, 873, 900, 919, 947, 975, 1018, 1086, 1177, 1291, 1294, 1299, 1303, 1427, 1455, 1457, 1460, 1467, 1471, 1476, 1678, 1702, 2254, 2265, 2290, 3013, 3029, 3031, 3036, 3082, 3112, 3113, 3115, 3120, 3121, 3126
Zero-point energy: 4.959 eV
Entropy at 298.15 K (vibrations below 60 cm^-1 counted as 60): 517.0 J/(mol K)
Rotational constants (GHz): 1.689, 0.491, 0.445